Deprotonation enthalpies, calculated (isolated molecules, 298.15 K, machine-learned potential, ±0.5 kcal/mol):

C=CCC(=C=O)CC#N:

ion formed: atom | deprotonation enthalpy (kcal/mol)
C=CCC(=C=O)[CH-]C#N: C | 358.9

N#Cc1cc2cccc([N+](=O)[O-])c2[nH]1:

N#Cc1cc2cccc([N+](=O)[O-])c2[n-]1: N | 329.3

O=C(NC(S)S)c1ccccc1:

O=C(NC([S-])S)c1ccccc1: S | 332.6
O=C([N-]C(S)S)c1ccccc1: N | 338.1

CS(=O)(=O)CC(=O)N=[N+]=[N-]:

CS(=O)(=O)[CH-]C(=O)N=[N+]=[N-]: C | 330.3
[CH2-]S(=O)(=O)CC(=O)N=[N+]=[N-]: C | 356.8

COC(Cc1ccc([N+](=O)[O-])cc1)(OC)B(O)O:

COC(Cc1ccc([N+](=O)[O-])cc1)(OC)B([O-])O: O | 348.1